A relaxed molecule, calculated positions (Å). Atoms in the order of the SMILES, hydrogens last

# O=C1NC(=O)[C@H](c2ccc([N+](=O)[O-])cc2)[C@@H]1F

atom  x (Å)   y (Å)   z (Å)
O1    1.881   3.483   2.606
C2    1.695   2.427   2.066
N3    2.651   1.475   1.770
C4    2.149   0.300   1.228
O5    2.808   -0.616  0.820
C6    0.625   0.393   1.320
C7    -0.124  -0.267  0.199
C8    0.272   -0.091  -1.126
C9    -0.437  -0.686  -2.158
C10   -1.544  -1.459  -1.841
N11   -2.300  -2.094  -2.928
O12   -1.924  -1.888  -4.073
O13   -3.258  -2.788  -2.621
C14   -1.961  -1.658  -0.536
C15   -1.238  -1.054  0.484
C16   0.370   1.889   1.515
F17   0.173   2.512   0.299
H18   3.636   1.621   1.925
H19   0.369   -0.102  2.261
H20   1.140   0.510   -1.358
H21   -0.149  -0.564  -3.189
H22   -2.823  -2.272  -0.336
H23   -1.544  -1.203  1.511
H24   -0.470  2.128   2.161

Angles: O1–C2–N3 127°, O1–C2–C16 127°, N3–C2–C16 106°, C2–N3–C4 115°, N3–C4–O5 125°, N3–C4–C6 107°, O5–C4–C6 128°, C4–C6–C7 115°, C4–C6–C16 103°, C7–C6–C16 116°, C6–C7–C8 121°, C6–C7–C15 120°, C8–C7–C15 120°, C7–C8–C9 121°, C8–C9–C10 119°, C9–C10–N11 119°, C9–C10–C14 122°, N11–C10–C14 119°, C10–N11–O12 118°, C10–N11–O13 118°, O12–N11–O13 125°, C10–C14–C15 118°, C7–C15–C14 121°, C2–C16–C6 104°, C2–C16–F17 106°, C6–C16–F17 111°